Electron affinities of radicals, computed (isolated molecules, 298.15 K, from a machine-learned potential, ±0.02 eV)

radical: anion, electron affinity (eV)
- CC(C)C1CC[C](C(N)=O)C1: CC(C)C1CC[C-](C(N)=O)C1, 1.265
- CC(C)(C)C1CC[C](C(N)=O)C1: CC(C)(C)C1CC[C-](C(N)=O)C1, 1.268
- CC(C)(C)C1CC[C](C=O)C1: CC(C)(C)C1CC[C-](C=O)C1, 1.534
- CC(C)C1CCC([O])C1: CC(C)C1CCC([O-])C1, 1.919
- CC1CCC(C[O])C1: CC1CCC(C[O-])C1, 1.946
- CC(C)C1CCC(C([NH])=O)C1: CC(C)C1CCC(C([NH-])=O)C1, 2.884
- CC(C)(C)C1CCC(C([NH])=O)C1: CC(C)(C)C1CCC(C([NH-])=O)C1, 2.908